**Geometry, calculated (gas phase, Å, at the energy minimum)**

45
C15H23N3O3S
H -0.79 -2.82 -3.72
C 2.66 -1.05 1.27
C -0.19 -1.01 -2.61
O -0.08 0.84 3.57
C -0.35 5.31 0.24
H -2.72 -2.30 0.95
H -1.98 -1.54 -3.76
C 1.85 0.21 -0.61
H 0.47 -2.10 -0.89
C -1.25 -2.03 -3.12
H -0.52 0.01 -2.83
H -1.53 2.36 2.35
H 3.30 -1.89 1.55
H -1.08 -2.92 0.83
H -2.99 -2.77 -1.98
H -2.21 -0.70 -0.91
C 0.38 -0.06 -0.27
O 0.23 3.22 -0.16
C -0.15 -1.23 -1.10
N -0.84 2.18 1.63
H 1.22 -1.37 2.85
C 0.18 -0.35 1.24
H 0.96 -2.33 1.40
C -1.59 -1.60 -0.77
H 1.94 0.31 -1.69
C 1.25 -1.34 1.76
H -1.25 -1.18 2.62
H 3.05 -0.15 1.76
H 0.92 4.67 -1.50
H -0.49 6.37 0.20
C -1.70 -2.03 0.68
H -1.95 -0.07 1.46
S 0.35 1.15 2.24
C -0.50 3.34 0.96
C 0.33 4.52 -0.61
O 1.61 1.78 2.01
N -0.88 4.53 1.26
H 0.78 -1.16 -3.08
C -1.23 -0.89 1.58
H 2.17 1.15 -0.15
H -1.47 -3.57 -1.59
N 2.66 -0.93 -0.18
C -1.92 -2.61 -1.85
H 3.60 -0.81 -0.51
H -0.21 0.83 -0.53

Structure: O=S(=O)(Nc1ncco1)[C@]12CCNC[C@H]1[C@@H]1CCC[C@H]1CC2